Computed conformers (isolated molecules, atoms numbered as in the SMILES, hydrogens last, from a machine-learned potential, ±0.004 eV):

**C[C@H]1CC[C@H](OCO[C@@](c2cnsc2)([N+](=O)[O-])P(C)C)NC1**

| conformer | shape | ΔE (eV) |
| --- | --- | --- |
| 1 | C4-C5-O6-C7 174°; C5-O6-C7-O8 -73°; O6-C7-O8-C9 157°; C7-O8-C9-C10 -52°; O8-C9-C10-C11 -44°; C1 on C2 axial; O6 on C5 axial | 0.000 |
| 2 | C4-C5-O6-C7 164°; C5-O6-C7-O8 169°; O6-C7-O8-C9 115°; C7-O8-C9-C10 -47°; O8-C9-C10-C11 -37°; C1 on C2 axial; O6 on C5 axial | 0.032 |
| 3 | C4-C5-O6-C7 -66°; C5-O6-C7-O8 85°; O6-C7-O8-C9 170°; C7-O8-C9-C10 175°; O8-C9-C10-C11 -26°; C1 on C2 equatorial; O6 on C5 equatorial | 0.050 |
| 4 | C4-C5-O6-C7 86°; C5-O6-C7-O8 -161°; O6-C7-O8-C9 40°; C7-O8-C9-C10 -71°; O8-C9-C10-C11 -26°; C1 on C2 axial; O6 on C5 axial | 0.101 |
| 5 | C4-C5-O6-C7 -65°; C5-O6-C7-O8 -164°; O6-C7-O8-C9 55°; C7-O8-C9-C10 171°; O8-C9-C10-C11 154°; C1 on C2 equatorial; O6 on C5 equatorial | 0.105 |

**C[C@H]1CC[C@@H](OCS(N)(=O)=O)O1**

| conformer | shape | ΔE (eV) |
| --- | --- | --- |
| 1 | C4-C5-O6-C7 -169°; C5-O6-C7-S8 -88°; O6-C7-S8-N9 79°; C7-S8-N9-H24 -53°; hydrogen bond N9-H···O12 1.97 Å | 0.000 |
| 2 | C4-C5-O6-C7 176°; C5-O6-C7-S8 92°; O6-C7-S8-N9 63°; C7-S8-N9-H24 120° | 0.032 |
| 3 | C4-C5-O6-C7 176°; C5-O6-C7-S8 91°; O6-C7-S8-N9 -177°; C7-S8-N9-H24 111° | 0.080 |
| 4 | C4-C5-O6-C7 -145°; C5-O6-C7-S8 -63°; O6-C7-S8-N9 -38°; C7-S8-N9-H24 -69°; hydrogen bond N9-H···O12 2.10 Å | 0.081 |
| 5 | C4-C5-O6-C7 178°; C5-O6-C7-S8 105°; O6-C7-S8-N9 -61°; C7-S8-N9-H24 119° | 0.093 |

**C[C@H]1CC[C@H](OCc2ccc(O)[nH]2)[C@H](O)[C@@H](Sc2cccnn2)C1**

| conformer | shape | ΔE (eV) |
| --- | --- | --- |
| 1 | C4-C5-O6-C7 161°; C5-O6-C7-C8 -51°; O6-C7-C8-C9 -91°; C10-C11-O12-H38 -174°; C5-C14-O15-H41 42°; hydrogen bond O12-H···N22 1.89 Å; hydrogen bond N13-H···N23 2.09 Å; hydrogen bond O15-H···O6 2.26 Å | 0.000 |
| 2 | C4-C5-O6-C7 163°; C5-O6-C7-C8 -57°; O6-C7-C8-C9 -90°; C10-C11-O12-H38 2°; C5-C14-O15-H41 160°; hydrogen bond N13-H···O15 2.01 Å; hydrogen bond O15-H···N23 1.99 Å | 0.173 |
| 3 | C4-C5-O6-C7 -32°; C5-O6-C7-C8 180°; O6-C7-C8-C9 -89°; C10-C11-O12-H38 1°; C5-C14-O15-H41 -31°; hydrogen bond N13-H···N22 1.91 Å; hydrogen bond O15-H···O6 1.95 Å | 0.176 |
| 4 | C4-C5-O6-C7 78°; C5-O6-C7-C8 60°; O6-C7-C8-C9 -127°; C10-C11-O12-H38 -13°; C5-C14-O15-H41 59° | 0.246 |
| 5 | C4-C5-O6-C7 144°; C5-O6-C7-C8 163°; O6-C7-C8-C9 103°; C10-C11-O12-H38 -2°; C5-C14-O15-H41 47°; hydrogen bond O15-H···O6 2.30 Å | 0.375 |

**C[C@H]1CC[C@H](OCc2ccc(O)[nH]2)[C@@H](O)[C@@H](Sc2cccnn2)C1**

| conformer | shape | ΔE (eV) |
| --- | --- | --- |
| 1 | C4-C5-O6-C7 175°; C5-O6-C7-C8 89°; O6-C7-C8-C9 -140°; C10-C11-O12-H38 90°; C5-C14-O15-H41 -108°; hydrogen bond O12-H···N22 1.87 Å | 0.000 |
| 2 | C4-C5-O6-C7 151°; C5-O6-C7-C8 114°; O6-C7-C8-C9 100°; C10-C11-O12-H38 -132°; C5-C14-O15-H41 -177°; hydrogen bond O12-H···N22 1.89 Å; hydrogen bond N13-H···O15 2.13 Å; hydrogen bond O15-H···N23 2.28 Å | 0.020 |
| 3 | C4-C5-O6-C7 63°; C5-O6-C7-C8 59°; O6-C7-C8-C9 -126°; C10-C11-O12-H38 3°; C5-C14-O15-H41 164°; hydrogen bond O15-H···N23 1.84 Å | 0.131 |
| 4 | C4-C5-O6-C7 65°; C5-O6-C7-C8 174°; O6-C7-C8-C9 133°; C10-C11-O12-H38 -4°; C5-C14-O15-H41 163°; hydrogen bond O15-H···N23 1.83 Å | 0.159 |
| 5 | C4-C5-O6-C7 86°; C5-O6-C7-C8 65°; O6-C7-C8-C9 -146°; C10-C11-O12-H38 -104°; C5-C14-O15-H41 71°; hydrogen bond N13-H···O15 2.22 Å | 0.188 |

**CS(=O)(=O)c1cc(F)cc(O[C@@H]2CC[C@H](C)CC2)c1C(F)F**

| conformer | shape | ΔE (eV) |
| --- | --- | --- |
| 1 | C1-S2-C5-C6 -109°; C9-C10-O11-C12 0°; C10-O11-C12-C13 -159°; C10-C19-C20-F21 -53°; O11 on C12 equatorial; C16 on C15 axial | 0.000 |
| 2 | C1-S2-C5-C6 -100°; C9-C10-O11-C12 -9°; C10-O11-C12-C13 -74°; C10-C19-C20-F21 139°; O11 on C12 equatorial; C16 on C15 axial | 0.082 |
| 3 | C1-S2-C5-C6 105°; C9-C10-O11-C12 -112°; C10-O11-C12-C13 -169°; C10-C19-C20-F21 -93°; O11 on C12 equatorial; C16 on C15 axial | 0.099 |
| 4 | C1-S2-C5-C6 0°; C9-C10-O11-C12 -5°; C10-O11-C12-C13 -77°; C10-C19-C20-F21 -59°; O11 on C12 equatorial; C16 on C15 axial | 0.129 |

**C[C@H]1CC[C@H](Oc2ccccc2)[C@H]1/C=N/O**

| conformer | shape | ΔE (eV) |
| --- | --- | --- |
| 1 | C4-C5-O6-C7 169°; C5-O6-C7-C8 -2°; C5-C13-C14-N15 12°; C14-N15-O16-H33 179° | 0.000 |
| 2 | C4-C5-O6-C7 75°; C5-O6-C7-C8 180°; C5-C13-C14-N15 9°; C14-N15-O16-H33 179° | 0.010 |
| 3 | C4-C5-O6-C7 170°; C5-O6-C7-C8 -1°; C5-C13-C14-N15 -118°; C14-N15-O16-H33 179° | 0.026 |
| 4 | C4-C5-O6-C7 77°; C5-O6-C7-C8 174°; C5-C13-C14-N15 -126°; C14-N15-O16-H33 -178° | 0.064 |